Electron affinities of radicals (computed, isolated molecules, 298.15 K, machine-learned potential, ±0.4 kcal/mol):

| radical | anion | electron affinity (kcal/mol) |
| --- | --- | --- |
| CC(CN)CC[S] | CC(CN)CC[S-] | 50.9 |
| CC(N)c1snnc1[S] | CC(N)c1snnc1[S-] | 66.0 |
| C[C](C=O)CC1CC1 | C[C-](C=O)CC1CC1 | 36.7 |
| C=C[C](SC)S(C)=O | C=C[C-](SC)S(C)=O | 46.2 |
| [CH2]S(=O)C(C=C)SC | C=CC(SC)S([CH2-])=O | 44.2 |
| CC(=O)[CH]C(=N)O | CC(=O)[CH-]C(=N)O | 63.9 |
| CC(=O)CC(=N)[O] | CC(=O)CC(=N)[O-] | 74.4 |
| C[C](C=O)C=O | C[C-](C=O)C=O | 66.8 |
| [C]#CCC(C)O | [C-]#CCC(C)O | 74.3 |
| C#CCC(C)[O] | C#CCC(C)[O-] | 50.5 |